Heats of reaction (calculated, gas phase, 298.15 K, machine-learned potential, ±0.03 eV)

reaction: reaction enthalpy (eV) | ΔG (eV)
Cc1cnccc1F + ClCl → Cc1cncc(Cl)c1F + Cl: -1.128 | -1.106
Cc1cnccc1F + O[N+](=O)[O-] → Cc1cnc([N+](=O)[O-])cc1F + O: -1.213 | -1.156
Cc1cnccc1F + ClCl → Fc1ccncc1CCl + Cl: -1.103 | -1.075
Cc1cnccc1F + O[N+](=O)[O-] → Cc1c(F)ccnc1[N+](=O)[O-] + O: -1.131 | -1.070
CSCC(=O)NCS + ClCl → CSCC(=O)NC(S)Cl + Cl: -1.139 | -1.125
CSCC(=O)NCS + C → CC(=O)NCS + CSC: 0.214 | 0.092
CSCC(=O)NCS + O → CSCC(=O)O + NCS: 0.373 | 0.285
CSCC(=O)NCS + C → CCSC + O=CNCS: 0.480 | 0.362
COC(=O)C(O)C#N + ClCl → N#CC(O)C(=O)OCCl + Cl: -1.152 | -1.123
COC(=O)C(O)C#N + C → CC(O)C#N + COC=O: 0.191 | 0.109
COC(=O)C(O)C#N → COC(=O)C(=O)C#N + [H][H]: 1.172 | 0.789
COC(=O)C(O)C#N + ClCl → COC(=O)C(O)(Cl)C#N + Cl: -1.116 | -1.078
CC(=O)NCCCCS + ClCl → CC(=O)NCC(Cl)CCS + Cl: -1.437 | -1.434
CC(=O)NCCCCS + ClCl → CC(=O)NCCC(Cl)CS + Cl: -1.361 | -1.327
CC(=O)NCCCCS + C → CCCS + CCNC(C)=O: 0.110 | -0.043
CC(=O)NCCCCS + O → CC(=O)O + NCCCCS: 0.253 | 0.171
CS(=O)(=O)N(N)C(=O)O + O → CS(=O)(=O)NN + O=C(O)O: 0.001 | -0.053
CS(=O)(=O)N(N)C(=O)O + CO → COC(=O)N(N)S(C)(=O)=O + O: -0.055 | -0.034
CS(=O)(=O)N(N)C(=O)O + ClCl → NN(C(=O)O)S(=O)(=O)CCl + Cl: -0.988 | -0.959
CS(=O)(=O)N(N)C(=O)O + CN → CNC(=O)N(N)S(C)(=O)=O + O: -0.420 | -0.401
C=CCNS(=O)(=O)CO → C=CCNS(=O)(=O)C=O + [H][H]: 1.120 | 0.727
C=CCNS(=O)(=O)CO + O → CC(O)CNS(=O)(=O)CO: -0.610 | -0.111
C=CCNS(=O)(=O)CO + ClCl → C=CC(Cl)NS(=O)(=O)CO + Cl: -1.321 | -1.281
C=CCNS(=O)(=O)CO + C → C=CC + CNS(=O)(=O)CO: 0.155 | 0.067
C=CC(C#N)SC=CS + C → C#N + C=CC(C)SC=CS: 0.233 | 0.219
C=CC(C#N)SC=CS + BrBr → N#CC(SC=CS)C(Br)CBr: -1.106 | -0.585
C=CC(C#N)SC=CS + O → CC(O)C(C#N)SC=CS: -0.639 | -0.147
C=CC(C#N)SC=CS + Br → CC(Br)C(C#N)SC=CS: -0.720 | -0.255
O=C1C=C(Br)C(=O)O1 + Br → O=C1CC(Br)(Br)C(=O)O1: -0.363 | 0.105
O=C1C=C(Br)C(=O)O1 + Cl → O=C1C=C(Cl)C(=O)O1 + Br: 0.053 | 0.053
O=C1C=C(Br)C(=O)O1 + [H][H] → O=C1CC(Br)C(=O)O1: -1.208 | -0.837
O=C1C=C(Br)C(=O)O1 + Cl → O=C1CC(Cl)(Br)C(=O)O1: -0.295 | 0.171